Heats of reaction, calculated (gas phase, 298.15 K, from a machine-learned potential, ±3 kJ/mol)

| reaction | ΔH (kJ/mol) | ΔG (kJ/mol) |
| --- | --- | --- |
| COC1CCCC(F)N1 + chlorine (ClCl) -> COC1CCCC(F)(Cl)N1 + hydrogen chloride (Cl) | -128.0 | -125.0 |
| COC1CCCC(F)N1 + chlorine (ClCl) -> COC1CC(Cl)CC(F)N1 + hydrogen chloride (Cl) | -112.9 | -112.1 |
| COC1CCCC(NC(C)=O)N1 + chlorine (ClCl) -> COC1(Cl)CCCC(NC(C)=O)N1 + hydrogen chloride (Cl) | -157.2 | -153.1 |
| COC1CCCC(NC(C)=O)N1 + water (O) -> acetic acid (CC(=O)O) + COC1CCCC(N)N1 | 7.9 | 3.6 |
| COC1CCCC(NC(C)=O)N1 + methane (C) -> ethane (CC) + COC1CCCC(NC=O)N1 | 40.4 | 39.7 |
| COC1CCCC(NC(C)=O)N1 + chlorine (ClCl) -> COC1CCCC(Cl)(NC(C)=O)N1 + hydrogen chloride (Cl) | -144.7 | -139.9 |